# Calculated vibrations (gas phase, harmonic)

## O=C(N[C@@H]1CO[C@H]2Nc3ccncc3C[C@H]21)c1ccccc1, C17H17N3O2

Harmonic vibrations (cm^-1): 17, 28, 38, 60, 72, 89, 128, 167, 191, 218, 259, 297, 318, 350, 380, 387, 407, 411, 439, 441, 471, 506, 515, 554, 580, 600, 625, 651, 678, 686, 702, 719, 734, 760, 783, 813, 829, 844, 859, 864, 875, 902, 936, 945, 948, 955, 968, 988, 996, 1007, 1013, 1018, 1045, 1048, 1054, 1071, 1100, 1105, 1140, 1143, 1175, 1181, 1200, 1204, 1211, 1232, 1249, 1261, 1265, 1277, 1302, 1311, 1322, 1330, 1340, 1343, 1351, 1375, 1381, 1394, 1410, 1454, 1481, 1485, 1505, 1518, 1525, 1538, 1548, 1629, 1634, 1652, 1652, 1723, 3025, 3045, 3097, 3100, 3104, 3117, 3122, 3156, 3168, 3180, 3187, 3188, 3198, 3207, 3214, 3581, 3627
Zero-point energy: 840 kJ/mol
Entropy at 298.15 K (vibrations below 60 cm^-1 counted as 60): 558.5 J/(mol K)
Rotational constants (GHz): 0.840, 0.131, 0.123

## C#CC[C@@H](C=C)S/C=C/C1CC1, C11H14S

Harmonic vibrations (cm^-1): 26, 42, 58, 75, 82, 113, 148, 163, 226, 235, 296, 298, 334, 357, 410, 431, 443, 526, 645, 646, 656, 780, 804, 819, 825, 833, 855, 894, 921, 936, 953, 972, 982, 985, 1013, 1053, 1077, 1079, 1130, 1143, 1178, 1198, 1204, 1219, 1257, 1264, 1313, 1315, 1330, 1355, 1394, 1460, 1474, 1483, 1512, 1669, 1687, 2178, 3042, 3072, 3091, 3139, 3143, 3146, 3150, 3154, 3155, 3173, 3233, 3239, 3246, 3464
Zero-point energy: 563 kJ/mol
Entropy at 298.15 K (vibrations below 60 cm^-1 counted as 60): 498.5 J/(mol K)
Rotational constants (GHz): 1.954, 0.300, 0.286

## Cc1nc(NCC#CS(N)(=O)=O)nnc1C(F)(F)F, C8H8F3N5O2S

Harmonic vibrations (cm^-1): 11, 12, 21, 38, 57, 84, 93, 111, 157, 169, 200, 215, 252, 280, 304, 314, 320, 365, 396, 407, 438, 450, 455, 486, 498, 516, 541, 564, 576, 585, 598, 627, 667, 684, 703, 757, 775, 827, 899, 961, 1007, 1017, 1042, 1064, 1076, 1092, 1148, 1156, 1170, 1215, 1218, 1283, 1299, 1359, 1379, 1398, 1420, 1447, 1458, 1468, 1483, 1493, 1570, 1590, 1594, 1607, 2271, 3063, 3084, 3133, 3137, 3170, 3540, 3633, 3660
Zero-point energy: 473 kJ/mol
Entropy at 298.15 K (vibrations below 60 cm^-1 counted as 60): 585.7 J/(mol K)
Rotational constants (GHz): 0.582, 0.154, 0.138

## CC(C)c1c[nH]c2cc(C3CC3)ccc12, C14H17N

Harmonic vibrations (cm^-1): 49, 70, 77, 112, 142, 191, 218, 222, 242, 245, 288, 331, 332, 392, 395, 433, 483, 487, 532, 615, 635, 640, 655, 751, 774, 790, 799, 800, 823, 827, 856, 898, 905, 928, 930, 961, 969, 971, 1027, 1050, 1058, 1073, 1105, 1123, 1132, 1141, 1171, 1182, 1191, 1206, 1230, 1255, 1278, 1319, 1347, 1350, 1359, 1390, 1401, 1406, 1420, 1442, 1475, 1493, 1493, 1496, 1507, 1511, 1515, 1551, 1597, 1618, 1677, 3022, 3033, 3035, 3106, 3111, 3116, 3119, 3144, 3147, 3165, 3170, 3172, 3195, 3230, 3243, 3250, 3698
Zero-point energy: 726 kJ/mol
Entropy at 298.15 K (vibrations below 60 cm^-1 counted as 60): 486.4 J/(mol K)
Rotational constants (GHz): 1.322, 0.332, 0.288

## O=C(CC1CCC1)OCc1ccc([N+](=O)[O-])cc1, C13H15NO4

Harmonic vibrations (cm^-1): 13, 22, 28, 49, 58, 86, 99, 109, 168, 196, 219, 277, 282, 328, 353, 393, 410, 418, 447, 528, 538, 590, 640, 642, 654, 698, 714, 768, 777, 798, 821, 854, 871, 884, 891, 896, 916, 939, 969, 985, 988, 1001, 1010, 1029, 1038, 1066, 1124, 1128, 1133, 1158, 1190, 1198, 1208, 1228, 1243, 1259, 1260, 1272, 1280, 1288, 1299, 1338, 1350, 1354, 1386, 1403, 1426, 1451, 1462, 1484, 1491, 1498, 1519, 1536, 1587, 1652, 1657, 1791, 3039, 3048, 3052, 3070, 3072, 3088, 3090, 3115, 3125, 3136, 3150, 3188, 3209, 3235, 3236
Zero-point energy: 700 kJ/mol
Entropy at 298.15 K (vibrations below 60 cm^-1 counted as 60): 551.2 J/(mol K)
Rotational constants (GHz): 0.992, 0.150, 0.143

## CN(C)[C@@H]1C(=O)OC[C@@H]1CF, C7H12FNO2

Harmonic vibrations (cm^-1): 72, 82, 124, 160, 200, 222, 246, 274, 286, 347, 361, 392, 449, 523, 556, 632, 720, 750, 844, 900, 921, 960, 1027, 1039, 1062, 1069, 1096, 1110, 1126, 1165, 1177, 1205, 1226, 1242, 1258, 1290, 1315, 1332, 1358, 1382, 1409, 1437, 1445, 1476, 1497, 1502, 1511, 1521, 1529, 1532, 1851, 2875, 2946, 2952, 3066, 3072, 3092, 3100, 3103, 3138, 3147, 3150, 3189
Zero-point energy: 509 kJ/mol
Entropy at 298.15 K (vibrations below 60 cm^-1 counted as 60): 424.6 J/(mol K)
Rotational constants (GHz): 1.404, 0.994, 0.678